Conformers (calculated, isolated molecules, atoms numbered as in the SMILES, hydrogens last, from a machine-learned potential, ±0.1 kcal/mol)

COC(=O)[C@H](O)CC(=O)Cc1ccc(C)cc1:

conformer	shape	relative energy (kcal/mol)
1	C1-O2-C3-O4 5°; O2-C3-C5-O6 173°; C3-C5-O6-H22 6°; C3-C5-C7-C8 53°; C5-C7-C8-O9 -24°; hydrogen bond O6-H···O4 2.05 Å	0.00
2	C1-O2-C3-O4 1°; O2-C3-C5-O6 172°; C3-C5-O6-H22 10°; C3-C5-C7-C8 -83°; C5-C7-C8-O9 -30°; hydrogen bond O6-H···O4 2.05 Å	0.00
3	C1-O2-C3-O4 0°; O2-C3-C5-O6 172°; C3-C5-O6-H22 11°; C3-C5-C7-C8 -83°; C5-C7-C8-O9 -30°; hydrogen bond O6-H···O4 2.05 Å	0.03
4	C1-O2-C3-O4 -2°; O2-C3-C5-O6 -16°; C3-C5-O6-H22 -58°; C3-C5-C7-C8 60°; C5-C7-C8-O9 12°; hydrogen bond O6-H···O9 2.16 Å	0.65
5	C1-O2-C3-O4 -2°; O2-C3-C5-O6 -16°; C3-C5-O6-H22 -57°; C3-C5-C7-C8 60°; C5-C7-C8-O9 11°; hydrogen bond O6-H···O9 2.18 Å	1.54

COC(=O)CC(=O)C[C@H](O)Br:

conformer	shape	relative energy (kcal/mol)
1	C1-O2-C3-O4 0°; O2-C3-C5-C6 175°; C3-C5-C6-O7 -121°; C5-C6-C8-C9 130°; C6-C8-C9-O10 60°; hydrogen bond O10-H···O7 1.92 Å	0.00
2	C1-O2-C3-O4 -3°; O2-C3-C5-C6 -75°; C3-C5-C6-O7 -10°; C5-C6-C8-C9 145°; C6-C8-C9-O10 57°; hydrogen bond O10-H···O7 1.92 Å	1.35
3	C1-O2-C3-O4 0°; O2-C3-C5-C6 -29°; C3-C5-C6-O7 -106°; C5-C6-C8-C9 126°; C6-C8-C9-O10 61°; hydrogen bond O10-H···O7 1.93 Å	1.41
4	C1-O2-C3-O4 1°; O2-C3-C5-C6 178°; C3-C5-C6-O7 -118°; C5-C6-C8-C9 110°; C6-C8-C9-O10 -64°	3.05
5	C1-O2-C3-O4 0°; O2-C3-C5-C6 168°; C3-C5-C6-O7 123°; C5-C6-C8-C9 -48°; C6-C8-C9-O10 68°	3.41

COC(=O)CC(=O)C[C@H](O)CCO:

conformer	shape	relative energy (kcal/mol)
1	C1-O2-C3-O4 0°; O2-C3-C5-C6 -165°; C3-C5-C6-O7 109°; C5-C6-C8-C9 -170°; C6-C8-C9-O10 -61°; hydrogen bond O10-H···O7 2.04 Å; hydrogen bond O13-H···O10 1.97 Å	0.00
2	C1-O2-C3-O4 4°; O2-C3-C5-C6 81°; C3-C5-C6-O7 6°; C5-C6-C8-C9 -171°; C6-C8-C9-O10 -62°; hydrogen bond O10-H···O7 2.10 Å	0.67
3	C1-O2-C3-O4 1°; O2-C3-C5-C6 179°; C3-C5-C6-O7 -105°; C5-C6-C8-C9 -166°; C6-C8-C9-O10 -62°; hydrogen bond O10-H···O7 2.06 Å	0.81
4	C1-O2-C3-O4 1°; O2-C3-C5-C6 173°; C3-C5-C6-O7 -105°; C5-C6-C8-C9 -169°; C6-C8-C9-O10 -62°; hydrogen bond O10-H···O7 2.08 Å	1.28
5	C1-O2-C3-O4 0°; O2-C3-C5-C6 -75°; C3-C5-C6-O7 140°; C5-C6-C8-C9 -171°; C6-C8-C9-O10 -62°; hydrogen bond O10-H···O7 2.11 Å	1.73

COC(=O)CC(=O)C[C@H](O)F:

conformer	shape	relative energy (kcal/mol)
1	C1-O2-C3-O4 1°; O2-C3-C5-C6 180°; C3-C5-C6-O7 -121°; C5-C6-C8-C9 126°; C6-C8-C9-O10 61°; hydrogen bond O10-H···O7 1.95 Å	0.00
2	C1-O2-C3-O4 -4°; O2-C3-C5-C6 -89°; C3-C5-C6-O7 123°; C5-C6-C8-C9 123°; C6-C8-C9-O10 62°; hydrogen bond O10-H···O7 1.97 Å	0.10
3	C1-O2-C3-O4 1°; O2-C3-C5-C6 -166°; C3-C5-C6-O7 82°; C5-C6-C8-C9 58°; C6-C8-C9-O10 57°; hydrogen bond O10-H···O4 1.86 Å	0.26
4	C1-O2-C3-O4 -1°; O2-C3-C5-C6 -31°; C3-C5-C6-O7 -83°; C5-C6-C8-C9 160°; C6-C8-C9-O10 54°; hydrogen bond O10-H···O7 1.93 Å	1.80
5	C1-O2-C3-O4 0°; O2-C3-C5-C6 177°; C3-C5-C6-O7 -116°; C5-C6-C8-C9 105°; C6-C8-C9-O10 -64°	1.99